## Computed isomers of C17H28O4 (gas phase, 298.15 K, ±1.3 kJ/mol)

| isomer | ΔH relative to the lowest isomer listed (kJ/mol) |
| --- | --- |
| C=C[C@@]1(C(C)=O)COC[C@@](C[C@H]2CCCO2)(C(C)(C)O)C1 | 0.0 |
| C=C[C@@]1(C(C)=O)COC[C@@](C[C@@H]2CCCO2)(C(C)(C)O)C1 | 7.3 |
| C=C[C@@]1(C(C)=O)COC[C@](C[C@H]2CCCO2)(C(C)(C)O)C1 | 22.8 |
| C=C[C@@]1(C(C)=O)COC[C@](C[C@@H]2CCCO2)(C(C)(C)O)C1 | 23.0 |